Enthalpies of homolysis, calculated (isolated molecules, 298.15 K, machine-learned potential, ±0.4 kcal/mol)

CC(C)(C)CPCO

bond: radicals formed; enthalpy of homolysis (kcal/mol)
C-P: CC(C)(C)C[PH] + [CH2]O; 66.6
C-P: [CH2]C(C)(C)C + OC[PH]; 72.8
C-C: tert-butyl radical (C[C](C)C) + [CH2]PCO; 80.7
P-H: CC(C)(C)C[P]CO + hydrogen atom ([H]); 81.2
C-C: methyl radical ([CH3]) + C[C](C)CPCO; 85.1
C-O: [CH2]PCC(C)(C)C + hydroxyl radical ([OH]); 87.2
C-H: CC(C)(C)CP[CH]O + hydrogen atom ([H]); 91.2
C-H: CC(C)(C)[CH]PCO + hydrogen atom ([H]); 96.4
O-H: CC(C)(C)CPC[O] + hydrogen atom ([H]); 97.2
C-H: [CH2]C(C)(C)CPCO + hydrogen atom ([H]); 102.3

CC(C)CP

C-P: [CH2]C(C)C + [PH2]; 70.3
P-H: CC(C)C[PH] + hydrogen atom ([H]); 81.1
C-C: isopropyl radical (C[CH]C) + [CH2]P; 83.2
C-C: methyl radical ([CH3]) + C[CH]CP; 86.0
C-H: C[C](C)CP + hydrogen atom ([H]); 94.3
C-H: CC(C)[CH]P + hydrogen atom ([H]); 96.1
C-H: [CH2]C(C)CP + hydrogen atom ([H]); 101.9

CC(C)PCF

C-P: isopropyl radical (C[CH]C) + FC[PH]; 70.9
C-P: CC(C)[PH] + [CH2]F; 71.8
P-H: CC(C)[P]CF + hydrogen atom ([H]); 82.8
C-C: methyl radical ([CH3]) + C[CH]PCF; 85.4
C-H: C[C](C)PCF + hydrogen atom ([H]); 94.1
C-H: CC(C)P[CH]F + hydrogen atom ([H]); 96.2
C-H: [CH2]C(C)PCF + hydrogen atom ([H]); 100.0
C-F: [CH2]PC(C)C + fluorine atom ([F]); 105.3

CCPC

C-P: ethyl radical ([CH2]C) + C[PH]; 70.7
C-P: CC[PH] + methyl radical ([CH3]); 72.9
P-H: CC[P]C + hydrogen atom ([H]); 80.2
C-C: methyl radical ([CH3]) + [CH2]PC; 84.3
C-H: C[CH]PC + hydrogen atom ([H]); 95.2
C-H: [CH2]PCC + hydrogen atom ([H]); 97.0
C-H: [CH2]CPC + hydrogen atom ([H]); 99.2